**Calculated bond dissociation enthalpies of CC#CC1C=CNC=C1 (isolated molecules, 298.15 K, ±0.5 kcal/mol)**

bond,radicals formed,bond dissociation enthalpy (kcal/mol)
C-C,methyl radical ([CH3]) + [C]#CC1C=CNC=C1,123.7
C-H,CC#CC1[C]=CNC=C1 + hydrogen atom ([H]),113.9
C-H,CC#CC1C=[C]NC=C1 + hydrogen atom ([H]),111.6
C-C,[C]#CC + [CH]1C=CNC=C1,93.9
C-H,[CH2]C#CC1C=CNC=C1 + hydrogen atom ([H]),90.5
N-H,CC#CC1C=C[N]C=C1 + hydrogen atom ([H]),82.0
C-H,CC#C[C]1C=CNC=C1 + hydrogen atom ([H]),63.2